## Calculated vibrations (isolated molecules, harmonic)

### CN(c1cccnc1)[C@H]1SC[C@H]2CCCC[C@@H]21, C14H20N2S

Frequencies (harmonic, cm-1): 36, 51, 62, 93, 137, 149, 163, 180, 191, 234, 303, 320, 325, 355, 378, 380, 421, 451, 467, 478, 528, 547, 593, 609, 644, 725, 728, 749, 791, 808, 813, 852, 868, 879, 921, 939, 941, 943, 968, 990, 990, 1030, 1061, 1066, 1070, 1084, 1095, 1126, 1130, 1133, 1147, 1153, 1168, 1175, 1208, 1219, 1231, 1249, 1262, 1276, 1285, 1292, 1320, 1324, 1343, 1361, 1373, 1378, 1382, 1389, 1392, 1397, 1434, 1460, 1468, 1488, 1492, 1494, 1496, 1506, 1508, 1515, 1527, 1614, 1635, 2998, 3011, 3015, 3017, 3020, 3024, 3027, 3050, 3072, 3076, 3079, 3079, 3080, 3084, 3116, 3149, 3171, 3180, 3191, 3207
Zero-point energy: 8.766 eV
Entropy at 298.15 K (vibrations below 60 cm^-1 counted as 60): 518.2 J/(mol K)
Rotational constants (GHz): 0.914, 0.241, 0.216

### CN(c1cccnc1)c1nn[nH]n1, C7H8N6

Frequencies (harmonic, cm-1): 39, 48, 105, 153, 206, 236, 310, 348, 365, 397, 415, 501, 547, 588, 625, 700, 714, 722, 768, 816, 876, 923, 955, 997, 1017, 1036, 1053, 1068, 1137, 1143, 1156, 1165, 1178, 1201, 1234, 1269, 1281, 1313, 1378, 1400, 1455, 1470, 1502, 1506, 1523, 1534, 1604, 1625, 1640, 3033, 3124, 3174, 3182, 3192, 3205, 3243, 3666
Zero-point energy: 4.405 eV
Entropy at 298.15 K (vibrations below 60 cm^-1 counted as 60): 424.5 J/(mol K)
Rotational constants (GHz): 2.028, 0.518, 0.427

### CN(c1cccnc1C(=O)Oc1onc(F)c1O)C1CCCC1, C15H16FN3O4

Frequencies (harmonic, cm-1): 18, 28, 35, 44, 58, 77, 92, 120, 154, 169, 186, 200, 241, 255, 272, 279, 290, 325, 335, 352, 358, 394, 414, 427, 499, 511, 534, 562, 567, 596, 608, 613, 626, 628, 674, 700, 734, 752, 760, 793, 808, 813, 832, 866, 873, 890, 922, 929, 948, 961, 993, 998, 1002, 1034, 1050, 1053, 1082, 1101, 1109, 1125, 1149, 1163, 1186, 1206, 1214, 1250, 1257, 1262, 1275, 1295, 1319, 1330, 1332, 1339, 1344, 1351, 1354, 1360, 1385, 1434, 1457, 1466, 1490, 1494, 1500, 1506, 1509, 1520, 1533, 1538, 1593, 1602, 1634, 1742, 1763, 3028, 3038, 3045, 3048, 3065, 3078, 3097, 3102, 3108, 3112, 3116, 3122, 3186, 3202, 3220, 3685
Zero-point energy: 8.311 eV
Entropy at 298.15 K (vibrations below 60 cm^-1 counted as 60): 611.4 J/(mol K)
Rotational constants (GHz): 0.454, 0.133, 0.112

### CN(c1cccnn1)C(C)(C)C, C9H15N3

Frequencies (harmonic, cm-1): 71, 78, 127, 142, 191, 222, 242, 266, 298, 307, 330, 356, 396, 402, 424, 455, 517, 566, 578, 636, 720, 760, 820, 825, 931, 934, 936, 947, 964, 1002, 1023, 1048, 1053, 1057, 1110, 1140, 1165, 1173, 1198, 1226, 1259, 1265, 1287, 1387, 1396, 1399, 1419, 1426, 1459, 1478, 1490, 1495, 1504, 1506, 1506, 1521, 1533, 1539, 1586, 1637, 3022, 3034, 3040, 3044, 3088, 3100, 3110, 3122, 3127, 3150, 3152, 3169, 3191, 3203, 3215
Zero-point energy: 6.354 eV
Entropy at 298.15 K (vibrations below 60 cm^-1 counted as 60): 445.3 J/(mol K)
Rotational constants (GHz): 1.872, 0.669, 0.569